**Computed torsional profiles (gas phase, the rest relaxed at each angle, atoms numbered as in the SMILES, hydrogens last, ±0.004 eV)**

C[C@@](N)(C#N)[Si](C)(C)C

| C1-C2-Si6-C7 angle (degrees) | relative energy (eV) |
| --- | --- |
| -120 | 0.145 |
| -60 | 0.001 |
| 0 | 0.145 |
| 60 | 0.000 |
| 120 | 0.144 |
| 180 | 0.000 |

c1cc([C@@H]2O[C@H]2c2ccncc2)ccn1

| C2-C3-C4-O5 angle (degrees) | relative energy (eV) |
| --- | --- |
| -120 | 0.085 |
| -60 | 0.124 |
| 0 | 0.012 |
| 60 | 0.088 |
| 120 | 0.125 |
| 180 | 0.011 |

O=C1C[C@@H]([N+](=O)[O-])CO1

| C3-C4-N5-O6 angle (degrees) | relative energy (eV) |
| --- | --- |
| -120 | 0.003 |
| -60 | 0.036 |
| 0 | 0.013 |
| 60 | 0.003 |
| 120 | 0.036 |
| 180 | 0.013 |